## Heats of reaction, computed (gas phase, 298.15 K, ±0.7 kcal/mol)

{"reaction": "O=[N+]([O-])c1cnc(O)cn1 + ClCl (chlorine) → O=[N+]([O-])c1cnc(O)c(Cl)n1 + Cl (hydrogen chloride)", "type": "chlorination of the aromatic ring", "heat_of_reaction_kcal_per_mol": -27.4, "delta_g_kcal_per_mol": -26.8}
{"reaction": "O=[N+]([O-])c1cnc(O)cn1 + ClCl (chlorine) → O=[N+]([O-])c1ncc(O)nc1Cl + Cl (hydrogen chloride)", "type": "chlorination of the aromatic ring", "heat_of_reaction_kcal_per_mol": -23.8, "delta_g_kcal_per_mol": -23.5}
{"reaction": "O=[N+]([O-])c1cnc(O)cn1 + O[N+](=O)[O-] (nitric acid) → O=[N+]([O-])c1cnc(O)c([N+](=O)[O-])n1 + O (water)", "type": "nitration of the aromatic ring with nitric acid", "heat_of_reaction_kcal_per_mol": -23.4, "delta_g_kcal_per_mol": -21.6}
{"reaction": "O=[N+]([O-])c1cnc(O)cn1 + 3 [H][H] (hydrogen) → Nc1cnc(O)cn1 + 2 O (water)", "type": "reduction of the nitro group with hydrogen", "heat_of_reaction_kcal_per_mol": -116.4, "delta_g_kcal_per_mol": -113.1}
{"reaction": "O=[N+]([O-])c1cnc(O)cn1 + O[N+](=O)[O-] (nitric acid) → O=[N+]([O-])c1ncc(O)nc1[N+](=O)[O-] + O (water)", "type": "nitration of the aromatic ring with nitric acid", "heat_of_reaction_kcal_per_mol": -17.5, "delta_g_kcal_per_mol": -16.1}
{"reaction": "O=[N+]([O-])c1cnc([N+](=O)[O-])cn1 + ClCl (chlorine) → O=[N+]([O-])c1cnc([N+](=O)[O-])c(Cl)n1 + Cl (hydrogen chloride)", "type": "chlorination of the aromatic ring", "heat_of_reaction_kcal_per_mol": -24.3, "delta_g_kcal_per_mol": -24.4}
{"reaction": "O=[N+]([O-])c1cnc([N+](=O)[O-])cn1 + O[N+](=O)[O-] (nitric acid) → O=[N+]([O-])c1cnc([N+](=O)[O-])c([N+](=O)[O-])n1 + O (water)", "type": "nitration of the aromatic ring with nitric acid", "heat_of_reaction_kcal_per_mol": -15.7, "delta_g_kcal_per_mol": -14.8}
{"reaction": "O=[N+]([O-])c1cnc([N+](=O)[O-])cn1 + 3 [H][H] (hydrogen) → Nc1cnc([N+](=O)[O-])cn1 + 2 O (water)", "type": "reduction of the nitro group with hydrogen", "heat_of_reaction_kcal_per_mol": -125.1, "delta_g_kcal_per_mol": -122.1}
{"reaction": "O=[N+]([O-])c1cnccn1 + ClCl (chlorine) → O=[N+]([O-])c1nccnc1Cl + Cl (hydrogen chloride)", "type": "chlorination of the aromatic ring", "heat_of_reaction_kcal_per_mol": -25.0, "delta_g_kcal_per_mol": -24.7}
{"reaction": "O=[N+]([O-])c1cnccn1 + 3 [H][H] (hydrogen) → Nc1cnccn1 + 2 O (water)", "type": "reduction of the nitro group with hydrogen", "heat_of_reaction_kcal_per_mol": -119.9, "delta_g_kcal_per_mol": -116.5}
{"reaction": "O=[N+]([O-])c1cnccn1 + O[N+](=O)[O-] (nitric acid) → O=[N+]([O-])c1nccnc1[N+](=O)[O-] + O (water)", "type": "nitration of the aromatic ring with nitric acid", "heat_of_reaction_kcal_per_mol": -18.2, "delta_g_kcal_per_mol": -16.5}
{"reaction": "O=[N+]([O-])c1cnccn1 + ClCl (chlorine) → O=[N+]([O-])c1cncc(Cl)n1 + Cl (hydrogen chloride)", "type": "chlorination of the aromatic ring", "heat_of_reaction_kcal_per_mol": -28.4, "delta_g_kcal_per_mol": -27.9}
{"reaction": "O=[N+]([O-])c1cnccn1 + O[N+](=O)[O-] (nitric acid) → O=[N+]([O-])c1cncc([N+](=O)[O-])n1 + O (water)", "type": "nitration of the aromatic ring with nitric acid", "heat_of_reaction_kcal_per_mol": -23.0, "delta_g_kcal_per_mol": -21.3}